Computed enthalpies of isomers (gas phase, 298.15 K)

C8H14O (±0.19 kcal/mol):

isomer: ΔH relative to the lowest isomer listed (kcal/mol)
CC/C=C\C=C\COC: 1.3
CC/C=C/C=C\COC: 1.5
CC/C=C\C=C/COC: 3.0
CC/C=C/C=C/COC: 0.0

C10H16NOP (±0.2 kcal/mol):

CC(=O)N/C=C/C=C/C=C\P(C)C: 0.6
CC(=O)N/C=C/C=C\C=C\P(C)C: 1.1
CC(=O)N/C=C/C=C\C=C/P(C)C: 2.3
CC(=O)N/C=C/C=C/C=C/P(C)C: 0.0

C12H6BrClFN3O (±0.3 kcal/mol):

O=Cc1cc(/C(Br)=C\c2cncc(F)n2)cnc1Cl: 0.0
O=Cc1cc(/C(Br)=C/c2cncc(F)n2)cnc1Cl: 0.4

C13H24N2O (±0.3 kcal/mol):

CC(C)[C@H]1CNCC[C@H]1/N=C/[C@H]1CCCO1: 1.9
CC(C)[C@H]1CNCC[C@H]1/N=C\[C@H]1CCCO1: 5.8
CC(C)[C@H]1CNCC[C@H]1/N=C\[C@@H]1CCCO1: 3.9
CC(C)[C@H]1CNCC[C@@H]1/N=C/[C@@H]1CCCO1: 0.0

C6H8N2S (±0.19 kcal/mol):

CS/C=C\C=N\CC#N: 0.6
CS/C=C/C=N\CC#N: 2.3
CS/C=C/C=N/CC#N: 0.0
CS/C=C\C=N/CC#N: 3.2

C6H7N3 (±0.19 kcal/mol):

N#CC[C@H]1C[N@@]1CC#N: 4.8
N#CC[C@H]1C[N@]1CC#N: 0.0

C11H11F3Si (±0.7 kcal/mol):

FC(F)(F)c1ccc(CC=C=C[SiH3])cc1: 15.4
FC(F)(F)c1ccc(/C=C/C=C/[SiH3])cc1: 0.0

C6H8BF3O3 (±0.2 kcal/mol):

OB(O)/C=C/[C@H]1C[C@@H]1OC(F)(F)F: 0.0
OB(O)/C=C\[C@H]1C[C@H]1OC(F)(F)F: 1.4
OB(O)/C=C/[C@H]1C[C@H]1OC(F)(F)F: 0.6